Relaxed molecules: computed positions (Å); atoms in the order of the SMILES, hydrogens last

C#CCCOC(=O)/C=C/Br

atom x y z
C1 2.634 0.818 -3.259
C2 2.100 0.380 -2.272
C3 1.434 -0.097 -1.063
C4 0.630 1.025 -0.421
O5 0.094 0.601 0.841
C6 -1.036 -0.124 0.774
O7 -1.593 -0.418 -0.254
C8 -1.484 -0.501 2.133
C9 -2.593 -1.223 2.263
Br10 -3.261 -1.763 3.922
H11 3.111 1.189 -4.133
H12 0.770 -0.924 -1.306
H13 2.177 -0.458 -0.351
H14 -0.179 1.340 -1.075
H15 1.268 1.872 -0.187
H16 -0.895 -0.175 2.977
H17 -3.177 -1.541 1.413

C[C@H](O)CCO

atom x y z
C1 1.240 -1.433 -0.695
C2 0.111 -0.433 -0.551
O3 0.412 0.774 -1.264
C4 -0.137 -0.042 0.893
C5 -1.265 0.963 1.070
O6 -0.911 2.272 0.669
H7 2.160 -1.018 -0.286
H8 1.408 -1.682 -1.743
H9 1.004 -2.355 -0.164
H10 -0.812 -0.860 -0.960
H11 0.572 0.554 -2.183
H12 -0.381 -0.951 1.448
H13 0.781 0.371 1.317
H14 -2.152 0.616 0.524
H15 -1.534 1.031 2.122
H16 -0.496 2.189 -0.195